# Weakest bonds (calculated, isolated molecules, 298.15 K, ±0.5 kcal/mol)

{"molecule": "CC(=O)OOCCC(=O)O", "weakest_bond": "O-O", "bond_dissociation_enthalpy_kcal_per_mol": 37.1}
{"molecule": "COCc1cccc(OO)c1", "weakest_bond": "O-O", "bond_dissociation_enthalpy_kcal_per_mol": 22.5}
{"molecule": "COC(=O)C1CC(=O)N([N+](=O)[O-])C1", "weakest_bond": "N-N", "bond_dissociation_enthalpy_kcal_per_mol": 45.7}
{"molecule": "N#CCCC(=O)OO", "weakest_bond": "O-O", "bond_dissociation_enthalpy_kcal_per_mol": 46.5}
{"molecule": "CC(=O)CCO[N+](=O)[O-]", "weakest_bond": "N-O", "bond_dissociation_enthalpy_kcal_per_mol": 41.5}
{"molecule": "COCOC(=O)COOC", "weakest_bond": "O-O", "bond_dissociation_enthalpy_kcal_per_mol": 40.0}
{"molecule": "O=[N+]([O-])OCCCCl", "weakest_bond": "N-O", "bond_dissociation_enthalpy_kcal_per_mol": 41.0}
{"molecule": "COOc1ccc(O)cc1", "weakest_bond": "O-O", "bond_dissociation_enthalpy_kcal_per_mol": 13.4}
{"molecule": "CC(=O)OOC(=O)CC(F)(F)F", "weakest_bond": "O-O", "bond_dissociation_enthalpy_kcal_per_mol": 35.9}